Calculated conformers (isolated molecules, atoms numbered as in the SMILES, hydrogens last, from a machine-learned potential, ±0.4 kJ/mol)

CCC(=O)N[C@@]1(NC(=O)[C@H]2CC[C@H](CF)C2)CSCN(CNN)C1

{"conformer": "1", "shape": "C1-C2-C3-O4 10°; C2-C3-N5-C6 -159°; C3-N5-C6-N7 56°; N5-C6-N7-C8 59°; C6-N7-C8-O9 -9°; N5 on C6 equatorial; N7 on C6 axial; C21 on N20 equatorial", "relative_energy_kj_per_mol": 0.00}
{"conformer": "2", "shape": "C1-C2-C3-O4 32°; C2-C3-N5-C6 -166°; C3-N5-C6-N7 -54°; N5-C6-N7-C8 -176°; C6-N7-C8-O9 13°; N5 on C6 axial; N7 on C6 equatorial; C21 on N20 equatorial; hydrogen bond N7-H···O4 2.00 Å", "relative_energy_kj_per_mol": 3.85}
{"conformer": "3", "shape": "C1-C2-C3-O4 -42°; C2-C3-N5-C6 169°; C3-N5-C6-N7 65°; N5-C6-N7-C8 57°; C6-N7-C8-O9 22°; N5 on C6 axial; N7 on C6 equatorial; C21 on N20 equatorial", "relative_energy_kj_per_mol": 11.55}
{"conformer": "4", "shape": "C1-C2-C3-O4 18°; C2-C3-N5-C6 -158°; C3-N5-C6-N7 56°; N5-C6-N7-C8 57°; C6-N7-C8-O9 -9°; N5 on C6 equatorial; N7 on C6 axial; C21 on N20 equatorial", "relative_energy_kj_per_mol": 18.90}

CCC(=O)N[C@@H]1C[C@@H](/C=N/O)SC[C@@H]1C(=O)Oc1ccnnn1

{"conformer": "1", "shape": "C1-C2-C3-O4 -52°; C2-C3-N5-C6 -175°; C3-N5-C6-C7 -143°; C7-C8-C9-N10 1°; C9-N10-O11-H35 -179°; N5 on C6 axial; C9 on C8 equatorial; C15 on C14 equatorial", "relative_energy_kj_per_mol": 0.00}
{"conformer": "2", "shape": "C1-C2-C3-O4 41°; C2-C3-N5-C6 -176°; C3-N5-C6-C7 -144°; C7-C8-C9-N10 1°; C9-N10-O11-H35 -179°; N5 on C6 axial; C9 on C8 equatorial; C15 on C14 equatorial", "relative_energy_kj_per_mol": 1.36}
{"conformer": "3", "shape": "C1-C2-C3-O4 -55°; C2-C3-N5-C6 -173°; C3-N5-C6-C7 -142°; C7-C8-C9-N10 9°; C9-N10-O11-H35 179°", "relative_energy_kj_per_mol": 5.18}
{"conformer": "4", "shape": "C1-C2-C3-O4 -32°; C2-C3-N5-C6 -177°; C3-N5-C6-C7 -150°; C7-C8-C9-N10 -116°; C9-N10-O11-H35 -180°; N5 on C6 equatorial; C9 on C8 axial; C15 on C14 axial", "relative_energy_kj_per_mol": 6.20}
{"conformer": "5", "shape": "C1-C2-C3-O4 -8°; C2-C3-N5-C6 -180°; C3-N5-C6-C7 -118°; C7-C8-C9-N10 -117°; C9-N10-O11-H35 179°", "relative_energy_kj_per_mol": 17.28}

CCC(=O)N[C@@H]1C[C@@H](/C=N/O)SC[C@H]1C(=O)Oc1ccnnn1

{"conformer": "1", "shape": "C1-C2-C3-O4 8°; C2-C3-N5-C6 -172°; C3-N5-C6-C7 -152°; C7-C8-C9-N10 119°; C9-N10-O11-H35 -180°; N5 on C6 equatorial; C9 on C8 axial; C15 on C14 equatorial", "relative_energy_kj_per_mol": 0.00}
{"conformer": "2", "shape": "C1-C2-C3-O4 -17°; C2-C3-N5-C6 -180°; C3-N5-C6-C7 -82°; C7-C8-C9-N10 -118°; C9-N10-O11-H35 -179°; N5 on C6 equatorial; C9 on C8 axial; C15 on C14 equatorial", "relative_energy_kj_per_mol": 4.38}
{"conformer": "3", "shape": "C1-C2-C3-O4 -48°; C2-C3-N5-C6 -175°; C3-N5-C6-C7 -144°; C7-C8-C9-N10 -124°; C9-N10-O11-H35 179°", "relative_energy_kj_per_mol": 9.70}
{"conformer": "4", "shape": "C1-C2-C3-O4 -20°; C2-C3-N5-C6 171°; C3-N5-C6-C7 67°; C7-C8-C9-N10 116°; C9-N10-O11-H35 -179°; N5 on C6 equatorial; C9 on C8 axial; C15 on C14 equatorial", "relative_energy_kj_per_mol": 12.48}

CCC(=O)N[C@@H]1C[C@@H](/C=N\O)SC[C@@H]1C(=O)Oc1ccnnn1

{"conformer": "1", "shape": "C1-C2-C3-O4 -6°; C2-C3-N5-C6 -176°; C3-N5-C6-C7 -111°; C7-C8-C9-N10 -86°; C9-N10-O11-H35 -179°; N5 on C6 axial; C9 on C8 equatorial; C15 on C14 equatorial", "relative_energy_kj_per_mol": 0.00}
{"conformer": "2", "shape": "C1-C2-C3-O4 29°; C2-C3-N5-C6 -171°; C3-N5-C6-C7 -145°; C7-C8-C9-N10 55°; C9-N10-O11-H35 178°; N5 on C6 axial; C9 on C8 equatorial; C15 on C14 equatorial", "relative_energy_kj_per_mol": 4.60}
{"conformer": "3", "shape": "C1-C2-C3-O4 175°; C2-C3-N5-C6 -178°; C3-N5-C6-C7 -148°; C7-C8-C9-N10 56°; C9-N10-O11-H35 178°; N5 on C6 axial; C9 on C8 equatorial; C15 on C14 equatorial", "relative_energy_kj_per_mol": 11.30}
{"conformer": "4", "shape": "C1-C2-C3-O4 -13°; C2-C3-N5-C6 -171°; C3-N5-C6-C7 -101°; C7-C8-C9-N10 57°; C9-N10-O11-H35 179°; N5 on C6 axial; C9 on C8 equatorial; C15 on C14 equatorial", "relative_energy_kj_per_mol": 11.69}
{"conformer": "5", "shape": "C1-C2-C3-O4 3°; C2-C3-N5-C6 -12°; C3-N5-C6-C7 -94°; C7-C8-C9-N10 -82°; C9-N10-O11-H35 -178°; N5 on C6 axial; C9 on C8 equatorial; C15 on C14 equatorial", "relative_energy_kj_per_mol": 13.27}

CCC(=O)N[C@@H]1C[C@@H](/C=N\O)SC[C@H]1C(=O)Oc1ccnnn1

{"conformer": "1", "shape": "C1-C2-C3-O4 14°; C2-C3-N5-C6 -172°; C3-N5-C6-C7 -149°; C7-C8-C9-N10 -76°; C9-N10-O11-H35 -177°; N5 on C6 equatorial; C9 on C8 axial; C15 on C14 equatorial", "relative_energy_kj_per_mol": 0.00}
{"conformer": "2", "shape": "C1-C2-C3-O4 127°; C2-C3-N5-C6 -174°; C3-N5-C6-C7 -148°; C7-C8-C9-N10 -77°; C9-N10-O11-H35 -177°; N5 on C6 equatorial; C9 on C8 axial; C15 on C14 equatorial", "relative_energy_kj_per_mol": 4.56}
{"conformer": "3", "shape": "C1-C2-C3-O4 41°; C2-C3-N5-C6 174°; C3-N5-C6-C7 66°; C7-C8-C9-N10 -78°; C9-N10-O11-H35 -177°; N5 on C6 equatorial; C9 on C8 axial; C15 on C14 equatorial", "relative_energy_kj_per_mol": 7.93}
{"conformer": "4", "shape": "C1-C2-C3-O4 4°; C2-C3-N5-C6 173°; C3-N5-C6-C7 -164°; C7-C8-C9-N10 -82°; C9-N10-O11-H35 -178°; N5 on C6 axial; C9 on C8 equatorial; C15 on C14 axial", "relative_energy_kj_per_mol": 10.12}
{"conformer": "5", "shape": "C1-C2-C3-O4 -21°; C2-C3-N5-C6 180°; C3-N5-C6-C7 -82°; C7-C8-C9-N10 -77°; C9-N10-O11-H35 179°; N5 on C6 equatorial; C9 on C8 axial; C15 on C14 equatorial", "relative_energy_kj_per_mol": 10.25}

CCC(=O)N[C@@H]1C[C@@H](OC(F)(F)F)C[C@H]1[C@@H](O)c1cccnn1

{"conformer": "1", "shape": "C1-C2-C3-O4 34°; C2-C3-N5-C6 -180°; C3-N5-C6-C7 60°; C7-C8-O9-C10 -152°; C8-O9-C10-F11 -177°; hydrogen bond O17-H···N23 1.99 Å", "relative_energy_kj_per_mol": 0.00}
{"conformer": "2", "shape": "C1-C2-C3-O4 53°; C2-C3-N5-C6 177°; C3-N5-C6-C7 -174°; C7-C8-O9-C10 -94°; C8-O9-C10-F11 -65°; hydrogen bond O17-H···O4 1.80 Å", "relative_energy_kj_per_mol": 3.74}
{"conformer": "3", "shape": "C1-C2-C3-O4 34°; C2-C3-N5-C6 179°; C3-N5-C6-C7 -177°; C7-C8-O9-C10 -96°; C8-O9-C10-F11 175°; hydrogen bond O17-H···N23 1.91 Å", "relative_energy_kj_per_mol": 6.67}
{"conformer": "4", "shape": "C1-C2-C3-O4 -18°; C2-C3-N5-C6 165°; C3-N5-C6-C7 69°; C7-C8-O9-C10 -140°; C8-O9-C10-F11 -176°; hydrogen bond O17-H···O9 2.04 Å", "relative_energy_kj_per_mol": 7.51}
{"conformer": "5", "shape": "C1-C2-C3-O4 -17°; C2-C3-N5-C6 -173°; C3-N5-C6-C7 -68°; C7-C8-O9-C10 -95°; C8-O9-C10-F11 -65°; hydrogen bond N5-H···O17 2.09 Å; hydrogen bond O17-H···N23 1.98 Å", "relative_energy_kj_per_mol": 10.66}